**Conformers (calculated, isolated molecules, atoms numbered as in the SMILES, hydrogens last, machine-learned potential, ±0.004 eV)**

**C=C[C@@H](N/C=C\CF)C(=C)C**

conformer: shape | relative energy (eV)
1: C1-C2-C3-N4 7°; C2-C3-N4-C5 -172°; C3-N4-C5-C6 -158°; C5-C6-C7-F8 56°; C2-C3-C9-C10 111° | 0.000
2: C1-C2-C3-N4 122°; C2-C3-N4-C5 -179°; C3-N4-C5-C6 164°; C5-C6-C7-F8 -58°; C2-C3-C9-C10 116° | 0.032
3: C1-C2-C3-N4 122°; C2-C3-N4-C5 -170°; C3-N4-C5-C6 164°; C5-C6-C7-F8 -59°; C2-C3-C9-C10 -101° | 0.032
4: C1-C2-C3-N4 -2°; C2-C3-N4-C5 -76°; C3-N4-C5-C6 154°; C5-C6-C7-F8 66°; C2-C3-C9-C10 -20° | 0.038
5: C1-C2-C3-N4 -143°; C2-C3-N4-C5 48°; C3-N4-C5-C6 162°; C5-C6-C7-F8 -57°; C2-C3-C9-C10 107° | 0.059

**C=C[C@@H](N/C=C/CF)C(N)=O**

1: C1-C2-C3-N4 -10°; C2-C3-N4-C5 -164°; C3-N4-C5-C6 -16°; C5-C6-C7-F8 108°; C2-C3-C9-N10 -98° | 0.000
2: C1-C2-C3-N4 125°; C2-C3-N4-C5 -75°; C3-N4-C5-C6 -156°; C5-C6-C7-F8 107°; C2-C3-C9-N10 41°; hydrogen bond N4-H···O11 2.12 Å | 0.030
3: C1-C2-C3-N4 132°; C2-C3-N4-C5 -85°; C3-N4-C5-C6 16°; C5-C6-C7-F8 4°; C2-C3-C9-N10 43°; hydrogen bond N4-H···O11 2.08 Å | 0.033
4: C1-C2-C3-N4 126°; C2-C3-N4-C5 -164°; C3-N4-C5-C6 -15°; C5-C6-C7-F8 -3°; C2-C3-C9-N10 -87° | 0.042
5: C1-C2-C3-N4 13°; C2-C3-N4-C5 -85°; C3-N4-C5-C6 152°; C5-C6-C7-F8 112°; C2-C3-C9-N10 -139° | 0.054

**C=C[C@@H](N/C=C\CF)OC(F)(F)F**

1: C1-C2-C3-N4 126°; C2-C3-N4-C5 -173°; C3-N4-C5-C6 -168°; C5-C6-C7-F8 49°; C2-C3-O9-C10 107° | 0.000
2: C1-C2-C3-N4 20°; C2-C3-N4-C5 -169°; C3-N4-C5-C6 -154°; C5-C6-C7-F8 119°; C2-C3-O9-C10 109° | 0.038
3: C1-C2-C3-N4 -135°; C2-C3-N4-C5 -161°; C3-N4-C5-C6 -163°; C5-C6-C7-F8 6°; C2-C3-O9-C10 -91° | 0.089
4: C1-C2-C3-N4 15°; C2-C3-N4-C5 -169°; C3-N4-C5-C6 -153°; C5-C6-C7-F8 126°; C2-C3-O9-C10 -53° | 0.099

**C=C[C@@H](N/C=C\CF)[N+](=O)[O-]**

1: C1-C2-C3-N4 13°; C2-C3-N4-C5 -169°; C3-N4-C5-C6 -142°; C5-C6-C7-F8 -58°; C2-C3-N9-O10 76° | 0.000
2: C1-C2-C3-N4 133°; C2-C3-N4-C5 -175°; C3-N4-C5-C6 -155°; C5-C6-C7-F8 15°; C2-C3-N9-O10 101° | 0.065
3: C1-C2-C3-N4 13°; C2-C3-N4-C5 -169°; C3-N4-C5-C6 61°; C5-C6-C7-F8 -92°; C2-C3-N9-O10 71° | 0.103
4: C1-C2-C3-N4 21°; C2-C3-N4-C5 64°; C3-N4-C5-C6 162°; C5-C6-C7-F8 -38°; C2-C3-N9-O10 157° | 0.131

**C=C[C@@H](N/C=C/CN)B(O)O**

1: C1-C2-C3-N4 147°; C2-C3-N4-C5 -78°; C3-N4-C5-C6 14°; C5-C6-C7-N8 -112°; C6-C7-N8-H21 -64°; hydrogen bond N4-H···O11 2.27 Å | 0.000
2: C1-C2-C3-N4 137°; C2-C3-N4-C5 -164°; C3-N4-C5-C6 13°; C5-C6-C7-N8 125°; C6-C7-N8-H21 177° | 0.180
3: C1-C2-C3-N4 133°; C2-C3-N4-C5 -47°; C3-N4-C5-C6 158°; C5-C6-C7-N8 110°; C6-C7-N8-H21 51° | 0.204
4: C1-C2-C3-N4 144°; C2-C3-N4-C5 -60°; C3-N4-C5-C6 -14°; C5-C6-C7-N8 -115°; C6-C7-N8-H21 -64° | 0.243

**C=C[C@@H](N/C=C/CN)C(F)F**

1: C1-C2-C3-N4 -10°; C2-C3-N4-C5 -80°; C3-N4-C5-C6 17°; C5-C6-C7-N8 122°; C6-C7-N8-H21 -64° | 0.000
2: C1-C2-C3-N4 125°; C2-C3-N4-C5 -71°; C3-N4-C5-C6 -14°; C5-C6-C7-N8 -115°; C6-C7-N8-H21 50° | 0.014
3: C1-C2-C3-N4 11°; C2-C3-N4-C5 -165°; C3-N4-C5-C6 -144°; C5-C6-C7-N8 111°; C6-C7-N8-H21 -52° | 0.031
4: C1-C2-C3-N4 125°; C2-C3-N4-C5 -70°; C3-N4-C5-C6 -13°; C5-C6-C7-N8 112°; C6-C7-N8-H21 65° | 0.048
5: C1-C2-C3-N4 16°; C2-C3-N4-C5 69°; C3-N4-C5-C6 145°; C5-C6-C7-N8 -117°; C6-C7-N8-H21 64° | 0.055